# Dissociation curves, calculated (isolated molecules, molecules kept rigid in the shapes that they have in contact, zero with the same shapes far apart, ±0.4 kJ/mol)

## CC(=N)OCCl and hydrogen fluoride (F), N···H

distance (Å): interaction energy (kJ/mol)
1.28: -10
1.48: -46
1.68: -54
1.88: -50
2.08: -42
2.38: -31
2.68: -21
3.18: -11
3.68: -6
4.68: -2
5.68: -1
7.68: 0

## O=C(O)N(F)[SiH3] and benzonitrile (N#Cc1ccccc1), Si···C

3.66: -17
3.86: -28
4.06: -30
4.26: -29
4.46: -26
4.76: -20
5.06: -16
5.56: -10
6.06: -7
7.06: -3
8.06: -2
10.06: -1

## C[S@@](=O)C[SiH3] and hydrogen fluoride (F), O···H

1.24: -10
1.44: -47
1.64: -55
1.84: -51
2.04: -44
2.34: -33
2.64: -24
3.14: -14
3.64: -9
4.64: -4
5.64: -2
7.64: -1

## C#C/C=C/C[SiH3] and water (O), C···H

2.04: -9
2.24: -16
2.44: -17
2.64: -16
2.84: -15
3.14: -11
3.44: -9
3.94: -5
4.44: -3
5.44: -1
6.44: -1
8.44: 0

## CC#C/C=C/N and tetrahydrofuran (C1CCOC1), H···O

1.60: -9
1.80: -24
2.00: -28
2.20: -26
2.40: -22
2.70: -17
3.00: -12
3.50: -8
4.00: -5
5.00: -2
6.00: -1
8.00: -1

## C[S@@](=O)/C=N/O and acetonitrile (CC#N), H···N

1.49: -10
1.69: -29
1.89: -33
2.09: -31
2.29: -27
2.59: -21
2.89: -16
3.39: -10
3.89: -7
4.89: -3
5.89: -2
7.89: -1